**Calculated bond dissociation enthalpy by substituent (gas phase, 298.15 K, from a machine-learned potential, ±0.02 eV)**

{"substituent": "ethynyl", "molecule": "C#CCCCCCBr", "product": "C#C[CH]CCCCBr + [H]", "bond_dissociation_enthalpy_ev": 3.834}
{"substituent": "acetyl", "molecule": "CC(=O)CCCCCBr", "product": "CC(=O)[CH]CCCCBr + [H]", "bond_dissociation_enthalpy_ev": 4.001}
{"substituent": "cyano", "molecule": "N#CCCCCCBr", "product": "N#C[CH]CCCCBr + [H]", "bond_dissociation_enthalpy_ev": 4.045}
{"substituent": "methoxycarbonyl", "molecule": "COC(=O)CCCCCBr", "product": "COC(=O)[CH]CCCCBr + [H]", "bond_dissociation_enthalpy_ev": 4.088}
{"substituent": "hydroxy", "molecule": "OCCCCCBr", "product": "O[CH]CCCCBr + [H]", "bond_dissociation_enthalpy_ev": 4.118}
{"substituent": "methyl", "molecule": "CCCCCCBr", "product": "C[CH]CCCCBr + [H]", "bond_dissociation_enthalpy_ev": 4.283}
{"substituent": "bromo", "molecule": "BrCCCCCBr", "product": "Br[CH]CCCCBr + [H]", "bond_dissociation_enthalpy_ev": 4.287}
{"substituent": "hydroxymethyl", "molecule": "OCCCCCCBr", "product": "OC[CH]CCCCBr + [H]", "bond_dissociation_enthalpy_ev": 4.303}
{"substituent": "aminomethyl", "molecule": "NCCCCCCBr", "product": "NC[CH]CCCCBr + [H]", "bond_dissociation_enthalpy_ev": 4.313}
{"substituent": "benzyl", "molecule": "BrCCCCCCc1ccccc1", "product": "BrCCCC[CH]Cc1ccccc1 + [H]", "bond_dissociation_enthalpy_ev": 4.314}
{"substituent": "H", "molecule": "CCCCCBr", "product": "[CH2]CCCCBr + [H]", "bond_dissociation_enthalpy_ev": 4.400}
{"substituent": "trifluoromethyl", "molecule": "FC(F)(F)CCCCCBr", "product": "FC(F)(F)[CH]CCCCBr + [H]", "bond_dissociation_enthalpy_ev": 4.442}

{"substituent": "mercapto", "molecule": "NC(S)C(=O)NCS", "product": "NC(S)C(=O)[N]CS + [H]", "bond_dissociation_enthalpy_ev": 4.733}
{"substituent": "methylthio", "molecule": "CSCNC(=O)C(N)S", "product": "CSC[N]C(=O)C(N)S + [H]", "bond_dissociation_enthalpy_ev": 4.748}
{"substituent": "benzyl", "molecule": "NC(S)C(=O)NCCc1ccccc1", "product": "NC(S)C(=O)[N]CCc1ccccc1 + [H]", "bond_dissociation_enthalpy_ev": 4.771}
{"substituent": "acetamido", "molecule": "CC(=O)NCNC(=O)C(N)S", "product": "CC(=O)NC[N]C(=O)C(N)S + [H]", "bond_dissociation_enthalpy_ev": 4.803}
{"substituent": "methoxy", "molecule": "COCNC(=O)C(N)S", "product": "COC[N]C(=O)C(N)S + [H]", "bond_dissociation_enthalpy_ev": 4.813}
{"substituent": "cyano", "molecule": "N#CCNC(=O)C(N)S", "product": "N#CC[N]C(=O)C(N)S + [H]", "bond_dissociation_enthalpy_ev": 4.820}
{"substituent": "acetyl", "molecule": "CC(=O)CNC(=O)C(N)S", "product": "CC(=O)C[N]C(=O)C(N)S + [H]", "bond_dissociation_enthalpy_ev": 4.855}
{"substituent": "carboxy", "molecule": "NC(S)C(=O)NCC(=O)O", "product": "NC(S)C(=O)[N]CC(=O)O + [H]", "bond_dissociation_enthalpy_ev": 4.867}
{"substituent": "methylsulfonyl", "molecule": "CS(=O)(=O)CNC(=O)C(N)S", "product": "CS(=O)(=O)C[N]C(=O)C(N)S + [H]", "bond_dissociation_enthalpy_ev": 4.873}
{"substituent": "nitro", "molecule": "NC(S)C(=O)NC[N+](=O)[O-]", "product": "NC(S)C(=O)[N]C[N+](=O)[O-] + [H]", "bond_dissociation_enthalpy_ev": 4.884}
{"substituent": "bromo", "molecule": "NC(S)C(=O)NCBr", "product": "NC(S)C(=O)[N]CBr + [H]", "bond_dissociation_enthalpy_ev": 4.886}
{"substituent": "carbamoyl", "molecule": "NC(=O)CNC(=O)C(N)S", "product": "NC(=O)C[N]C(=O)C(N)S + [H]", "bond_dissociation_enthalpy_ev": 4.909}

{"substituent": "tert-butyl", "molecule": "C=Cc1ncc(C(C)(C)C)cn1", "product": "C=Cc1n[c]c(C(C)(C)C)cn1 + [H]", "bond_dissociation_enthalpy_ev": 4.519}
{"substituent": "methoxy", "molecule": "C=Cc1ncc(OC)cn1", "product": "C=Cc1n[c]c(OC)cn1 + [H]", "bond_dissociation_enthalpy_ev": 4.533}
{"substituent": "cyclopropyl", "molecule": "C=Cc1ncc(C2CC2)cn1", "product": "C=Cc1n[c]c(C2CC2)cn1 + [H]", "bond_dissociation_enthalpy_ev": 4.537}
{"substituent": "acetamido", "molecule": "C=Cc1ncc(NC(C)=O)cn1", "product": "C=Cc1n[c]c(NC(C)=O)cn1 + [H]", "bond_dissociation_enthalpy_ev": 4.546}
{"substituent": "amino", "molecule": "C=Cc1ncc(N)cn1", "product": "C=Cc1n[c]c(N)cn1 + [H]", "bond_dissociation_enthalpy_ev": 4.557}
{"substituent": "ethyl", "molecule": "C=Cc1ncc(CC)cn1", "product": "C=Cc1n[c]c(CC)cn1 + [H]", "bond_dissociation_enthalpy_ev": 4.571}
{"substituent": "hydroxymethyl", "molecule": "C=Cc1ncc(CO)cn1", "product": "C=Cc1n[c]c(CO)cn1 + [H]", "bond_dissociation_enthalpy_ev": 4.578}
{"substituent": "isopropyl", "molecule": "C=Cc1ncc(C(C)C)cn1", "product": "C=Cc1n[c]c(C(C)C)cn1 + [H]", "bond_dissociation_enthalpy_ev": 4.591}
{"substituent": "vinyl", "molecule": "C=Cc1cnc(C=C)nc1", "product": "C=Cc1[c]nc(C=C)nc1 + [H]", "bond_dissociation_enthalpy_ev": 4.596}
{"substituent": "trifluoromethyl", "molecule": "C=Cc1ncc(C(F)(F)F)cn1", "product": "C=Cc1n[c]c(C(F)(F)F)cn1 + [H]", "bond_dissociation_enthalpy_ev": 4.631}
{"substituent": "fluoro", "molecule": "C=Cc1ncc(F)cn1", "product": "C=Cc1n[c]c(F)cn1 + [H]", "bond_dissociation_enthalpy_ev": 4.632}
{"substituent": "nitro", "molecule": "C=Cc1ncc([N+](=O)[O-])cn1", "product": "C=Cc1n[c]c([N+](=O)[O-])cn1 + [H]", "bond_dissociation_enthalpy_ev": 4.698}